## Bonds broken and formed, calculated (gas phase, 298.15 K, bond dissociation enthalpies in kcal/mol, from a machine-learned potential, ±0.4 kcal/mol)

N#CCCCCCF + hydrogen sulfide, S -> N#CCS + CCCCF; broken C-C in N#CCCCCCF 83.5, S-H in hydrogen sulfide, S 90.9; formed C-S in N#CCS 64.4, C-H in CCCCF 101.5; ΔH 174.4 - 165.9 = 8.5 kcal/mol

O=CCC=CBr + hydrogen, [H][H] -> acetaldehyde, CC=O + C=CBr; broken C-C in O=CCC=CBr 93.4, H-H in hydrogen, [H][H] 104.1; formed C-H in acetaldehyde, CC=O 95.3, C-H in C=CBr 110.1; ΔH 197.5 - 205.4 = -7.9 kcal/mol